Electron affinities of radicals, calculated (gas phase, 298.15 K, ±0.5 kcal/mol)

radical             anion                electron affinity (kcal/mol)
CN(C)C1CCN([S])C1   CN(C)C1CCN([S-])C1   29.7
[CH2]C(=O)C=CC(C)C  [CH2-]C(=O)C=CC(C)C  45.0
C[C](C=O)OC(F)(F)F  C[C-](C=O)OC(F)(F)F  48.4
COCC([O])CN         COCC([O-])CN         53.2
O=C1OC[C]1B(O)O     O=C1OC[C-]1B(O)O     60.6
C=CC=C(SC)C(=O)[S]  C=CC=C(SC)C(=O)[S-]  67.3
[O]B(O)C1COC1=O     O=C1OCC1B([O-])O     85.0
[O]B(O)c1nnn[nH]1   [O-]B(O)c1nnn[nH]1   94.6
OB(O)C1=NN=N[N]1    OB(O)c1nnn[n-]1      100.3